# Bonds broken and formed, computed (isolated molecules, 298.15 K, bond dissociation enthalpies in kcal/mol, machine-learned potential, ±0.6 kcal/mol)

CC(C)(CF)Cc1ccccc1 + S -> CS + CC(CF)Cc1ccccc1
Broken: C-C in CC(C)(CF)Cc1ccccc1 88.6, S-H in S 90.9
Formed: C-S in CS 74.4, C-H in CC(CF)Cc1ccccc1 97.9
ΔH = 179.5 - 172.3 = 7.2 kcal/mol